## Enthalpies of isomers, calculated (isolated molecules, 298.15 K)

### C7H14N2S (±0.8 kJ/mol)

isomer: relative enthalpy (kJ/mol)
- C1CC[C@H]2SCN[C@H]2NC1: 0.0
- C1CC[C@H]2SCN[C@@H]2NC1: 11.0

### C9H17NOS2 (±1 kJ/mol)

- CC(=O)N[C@H]1CCCSCS[C@H]1C: 0.0
- CC(=O)N[C@H]1CCCSCS[C@@H]1C: 6.7

### C4H10O3S (±0.8 kJ/mol)

- COC[C@H](O)[S@](C)=O: 0.0
- COC[C@H](O)[S@@](C)=O: 2.2

### C8H12O2S (±0.9 kJ/mol)

- C=CCCC(=O)/C=C/[S@](C)=O: 0.0
- C=CCCC(=O)/C=C\[S@](C)=O: 9.4

### C13H14F5NO (±1.3 kJ/mol)

- C[C@@H]1C[C@H](Nc2ccc(OC(F)(F)F)cc2C(F)F)C1: 0.0
- C[C@@H]1C[C@@H](Nc2ccc(OC(F)(F)F)cc2C(F)F)C1: 5.5

### C6H9N3O2 (±2 kJ/mol)

- CC(=O)Oc1cc(CN)[nH]n1: 0.0
- COC(=O)c1cc(CN)[nH]n1: 1.9
- COc1cc(NC(C)=O)n[nH]1: 9.1